## Calculated effects of one substituent (gas phase, 298.15 K, ±0.02 eV)

### Addition of hydrogen cyanide to the carbonyl group with C#N

substituent: molecule | product | reaction enthalpy (eV)
hydroxymethyl: O=C(CCO)CB(O)O | N#CC(O)(CCO)CB(O)O | -0.520
chloro: O=C(CCl)CB(O)O | N#CC(O)(CCl)CB(O)O | -0.462
H: CC(=O)CB(O)O | CC(O)(C#N)CB(O)O | -0.327
methyl: CCC(=O)CB(O)O | CCC(O)(C#N)CB(O)O | -0.324
hydroxy: O=C(CO)CB(O)O | N#CC(O)(CO)CB(O)O | -0.321
chloromethyl: O=C(CCCl)CB(O)O | N#CC(O)(CCCl)CB(O)O | -0.292

### Bond dissociation enthalpy

substituent: molecule | product | bond dissociation enthalpy (eV)
hydroxy: O=P(O)(O)c1cccc(CO)c1 | O=P(O)(O)c1cccc([CH]O)c1 + [H] | 3.586
methoxy: COCc1cccc(P(=O)(O)O)c1 | CO[CH]c1cccc(P(=O)(O)O)c1 + [H] | 3.610
acetyl: CC(=O)Cc1cccc(P(=O)(O)O)c1 | CC(=O)[CH]c1cccc(P(=O)(O)O)c1 + [H] | 3.648
methoxycarbonyl: COC(=O)Cc1cccc(P(=O)(O)O)c1 | COC(=O)[CH]c1cccc(P(=O)(O)O)c1 + [H] | 3.686
acetoxy: CC(=O)OCc1cccc(P(=O)(O)O)c1 | CC(=O)O[CH]c1cccc(P(=O)(O)O)c1 + [H] | 3.741
carboxy: O=C(O)Cc1cccc(P(=O)(O)O)c1 | O=C(O)[CH]c1cccc(P(=O)(O)O)c1 + [H] | 3.744
H: Cc1cccc(P(=O)(O)O)c1 | [CH2]c1cccc(P(=O)(O)O)c1 + [H] | 3.906
benzyl: O=P(O)(O)c1cccc(CCc2ccccc2)c1 | O=P(O)(O)c1cccc([CH]Cc2ccccc2)c1 + [H] | 3.912